**Bond dissociation enthalpy by substituent, calculated (isolated molecules, 298.15 K, ±1.8 kJ/mol)**

{"substituent": "bromo", "molecule": "Cc1ccc(Br)[nH]1", "product": "Cc1[c]cc(Br)[nH]1 + [H]", "bond_dissociation_enthalpy_kj_per_mol": 499.1}
{"substituent": "ethynyl", "molecule": "C#Cc1ccc(C)[nH]1", "product": "C#Cc1c[c]c(C)[nH]1 + [H]", "bond_dissociation_enthalpy_kj_per_mol": 500.1}
{"substituent": "phenyl", "molecule": "Cc1ccc(-c2ccccc2)[nH]1", "product": "Cc1[c]cc(-c2ccccc2)[nH]1 + [H]", "bond_dissociation_enthalpy_kj_per_mol": 499.2}
{"substituent": "tert-butyl", "molecule": "Cc1ccc(C(C)(C)C)[nH]1", "product": "Cc1[c]cc(C(C)(C)C)[nH]1 + [H]", "bond_dissociation_enthalpy_kj_per_mol": 498.4}
{"substituent": "hydroxy", "molecule": "Cc1ccc(O)[nH]1", "product": "Cc1[c]cc(O)[nH]1 + [H]", "bond_dissociation_enthalpy_kj_per_mol": 498.6}
{"substituent": "dimethylamino", "molecule": "Cc1ccc(N(C)C)[nH]1", "product": "Cc1[c]cc(N(C)C)[nH]1 + [H]", "bond_dissociation_enthalpy_kj_per_mol": 497.2}
{"substituent": "nitro", "molecule": "Cc1ccc([N+](=O)[O-])[nH]1", "product": "Cc1[c]cc([N+](=O)[O-])[nH]1 + [H]", "bond_dissociation_enthalpy_kj_per_mol": 501.8}
{"substituent": "benzyl", "molecule": "Cc1ccc(Cc2ccccc2)[nH]1", "product": "Cc1[c]cc(Cc2ccccc2)[nH]1 + [H]", "bond_dissociation_enthalpy_kj_per_mol": 498.6}
{"substituent": "trifluoromethyl", "molecule": "Cc1ccc(C(F)(F)F)[nH]1", "product": "Cc1[c]cc(C(F)(F)F)[nH]1 + [H]", "bond_dissociation_enthalpy_kj_per_mol": 501.4}
{"substituent": "H", "molecule": "Cc1ccc[nH]1", "product": "Cc1[c]cc[nH]1 + [H]", "bond_dissociation_enthalpy_kj_per_mol": 498.9}
{"substituent": "mercapto", "molecule": "Cc1ccc(S)[nH]1", "product": "Cc1[c]cc(S)[nH]1 + [H]", "bond_dissociation_enthalpy_kj_per_mol": 498.6}
{"substituent": "chloro", "molecule": "Cc1ccc(Cl)[nH]1", "product": "Cc1[c]cc(Cl)[nH]1 + [H]", "bond_dissociation_enthalpy_kj_per_mol": 499.5}
{"substituent": "ethyl", "molecule": "CCc1ccc(C)[nH]1", "product": "CCc1c[c]c(C)[nH]1 + [H]", "bond_dissociation_enthalpy_kj_per_mol": 498.4}
{"substituent": "methyl", "molecule": "Cc1ccc(C)[nH]1", "product": "Cc1[c]cc(C)[nH]1 + [H]", "bond_dissociation_enthalpy_kj_per_mol": 498.6}
{"substituent": "carbamoyl", "molecule": "Cc1ccc(C(N)=O)[nH]1", "product": "Cc1[c]cc(C(N)=O)[nH]1 + [H]", "bond_dissociation_enthalpy_kj_per_mol": 499.5}
{"substituent": "methylsulfonyl", "molecule": "Cc1ccc(S(C)(=O)=O)[nH]1", "product": "Cc1[c]cc(S(C)(=O)=O)[nH]1 + [H]", "bond_dissociation_enthalpy_kj_per_mol": 500.5}
{"substituent": "acetoxy", "molecule": "CC(=O)Oc1ccc(C)[nH]1", "product": "CC(=O)Oc1c[c]c(C)[nH]1 + [H]", "bond_dissociation_enthalpy_kj_per_mol": 499.8}
{"substituent": "acetyl", "molecule": "CC(=O)c1ccc(C)[nH]1", "product": "CC(=O)c1c[c]c(C)[nH]1 + [H]", "bond_dissociation_enthalpy_kj_per_mol": 499.5}
{"substituent": "formyl", "molecule": "Cc1ccc(C=O)[nH]1", "product": "Cc1[c]cc(C=O)[nH]1 + [H]", "bond_dissociation_enthalpy_kj_per_mol": 500.2}
{"substituent": "methoxycarbonyl", "molecule": "COC(=O)c1ccc(C)[nH]1", "product": "COC(=O)c1c[c]c(C)[nH]1 + [H]", "bond_dissociation_enthalpy_kj_per_mol": 499.9}

{"substituent": "amino", "molecule": "COCC(N)CN", "product": "COC[CH]CN + [NH2]", "bond_dissociation_enthalpy_kj_per_mol": 372.7}
{"substituent": "tert-butyl", "molecule": "COCC(N)CC(C)(C)C", "product": "COC[CH]CC(C)(C)C + [NH2]", "bond_dissociation_enthalpy_kj_per_mol": 358.2}
{"substituent": "trifluoromethyl", "molecule": "COCC(N)CC(F)(F)F", "product": "COC[CH]CC(F)(F)F + [NH2]", "bond_dissociation_enthalpy_kj_per_mol": 365.7}
{"substituent": "cyclopropyl", "molecule": "COCC(N)CC1CC1", "product": "COC[CH]CC1CC1 + [NH2]", "bond_dissociation_enthalpy_kj_per_mol": 367.2}
{"substituent": "carboxy", "molecule": "COCC(N)CC(=O)O", "product": "COC[CH]CC(=O)O + [NH2]", "bond_dissociation_enthalpy_kj_per_mol": 374.0}
{"substituent": "aminomethyl", "molecule": "COCC(N)CCN", "product": "COC[CH]CCN + [NH2]", "bond_dissociation_enthalpy_kj_per_mol": 366.5}
{"substituent": "acetoxy", "molecule": "COCC(N)COC(C)=O", "product": "COC[CH]COC(C)=O + [NH2]", "bond_dissociation_enthalpy_kj_per_mol": 370.1}
{"substituent": "cyano", "molecule": "COCC(N)CC#N", "product": "COC[CH]CC#N + [NH2]", "bond_dissociation_enthalpy_kj_per_mol": 373.2}
{"substituent": "hydroxymethyl", "molecule": "COCC(N)CCO", "product": "COC[CH]CCO + [NH2]", "bond_dissociation_enthalpy_kj_per_mol": 363.3}
{"substituent": "fluoro", "molecule": "COCC(N)CF", "product": "COC[CH]CF + [NH2]", "bond_dissociation_enthalpy_kj_per_mol": 371.5}
{"substituent": "ethynyl", "molecule": "C#CCC(N)COC", "product": "C#CC[CH]COC + [NH2]", "bond_dissociation_enthalpy_kj_per_mol": 373.3}
{"substituent": "methylthio", "molecule": "COCC(N)CSC", "product": "COC[CH]CSC + [NH2]", "bond_dissociation_enthalpy_kj_per_mol": 363.3}
{"substituent": "carbamoyl", "molecule": "COCC(N)CC(N)=O", "product": "COC[CH]CC(N)=O + [NH2]", "bond_dissociation_enthalpy_kj_per_mol": 369.0}
{"substituent": "bromo", "molecule": "COCC(N)CBr", "product": "COC[CH]CBr + [NH2]", "bond_dissociation_enthalpy_kj_per_mol": 355.2}
{"substituent": "formyl", "molecule": "COCC(N)CC=O", "product": "COC[CH]CC=O + [NH2]", "bond_dissociation_enthalpy_kj_per_mol": 366.9}
{"substituent": "methoxycarbonyl", "molecule": "COCC(N)CC(=O)OC", "product": "COC[CH]CC(=O)OC + [NH2]", "bond_dissociation_enthalpy_kj_per_mol": 372.3}
{"substituent": "isopropyl", "molecule": "COCC(N)CC(C)C", "product": "COC[CH]CC(C)C + [NH2]", "bond_dissociation_enthalpy_kj_per_mol": 366.1}
{"substituent": "acetyl", "molecule": "COCC(N)CC(C)=O", "product": "COC[CH]CC(C)=O + [NH2]", "bond_dissociation_enthalpy_kj_per_mol": 370.7}
{"substituent": "acetamido", "molecule": "COCC(N)CNC(C)=O", "product": "COC[CH]CNC(C)=O + [NH2]", "bond_dissociation_enthalpy_kj_per_mol": 373.2}
{"substituent": "chloro", "molecule": "COCC(N)CCl", "product": "COC[CH]CCl + [NH2]", "bond_dissociation_enthalpy_kj_per_mol": 363.6}

{"substituent": "ethyl", "molecule": "C#CCS(=O)(=O)NCCC", "product": "C#CCS(=O)(=O)N[CH]CC + [H]", "bond_dissociation_enthalpy_kj_per_mol": 395.9}
{"substituent": "amino", "molecule": "C#CCS(=O)(=O)NCN", "product": "C#CCS(=O)(=O)N[CH]N + [H]", "bond_dissociation_enthalpy_kj_per_mol": 394.4}
{"substituent": "methyl", "molecule": "C#CCS(=O)(=O)NCC", "product": "C#CCS(=O)(=O)N[CH]C + [H]", "bond_dissociation_enthalpy_kj_per_mol": 394.3}
{"substituent": "methoxycarbonyl", "molecule": "C#CCS(=O)(=O)NCC(=O)OC", "product": "C#CCS(=O)(=O)N[CH]C(=O)OC + [H]", "bond_dissociation_enthalpy_kj_per_mol": 359.4}
{"substituent": "fluoro", "molecule": "C#CCS(=O)(=O)NCF", "product": "C#CCS(=O)(=O)N[CH]F + [H]", "bond_dissociation_enthalpy_kj_per_mol": 422.6}
{"substituent": "isopropyl", "molecule": "C#CCS(=O)(=O)NCC(C)C", "product": "C#CCS(=O)(=O)N[CH]C(C)C + [H]", "bond_dissociation_enthalpy_kj_per_mol": 396.9}
{"substituent": "hydroxymethyl", "molecule": "C#CCS(=O)(=O)NCCO", "product": "C#CCS(=O)(=O)N[CH]CO + [H]", "bond_dissociation_enthalpy_kj_per_mol": 403.8}
{"substituent": "trifluoromethyl", "molecule": "C#CCS(=O)(=O)NCC(F)(F)F", "product": "C#CCS(=O)(=O)N[CH]C(F)(F)F + [H]", "bond_dissociation_enthalpy_kj_per_mol": 404.4}
{"substituent": "methoxy", "molecule": "C#CCS(=O)(=O)NCOC", "product": "C#CCS(=O)(=O)N[CH]OC + [H]", "bond_dissociation_enthalpy_kj_per_mol": 406.2}
{"substituent": "tert-butyl", "molecule": "C#CCS(=O)(=O)NCC(C)(C)C", "product": "C#CCS(=O)(=O)N[CH]C(C)(C)C + [H]", "bond_dissociation_enthalpy_kj_per_mol": 399.3}
{"substituent": "benzyl", "molecule": "C#CCS(=O)(=O)NCCc1ccccc1", "product": "C#CCS(=O)(=O)N[CH]Cc1ccccc1 + [H]", "bond_dissociation_enthalpy_kj_per_mol": 395.2}
{"substituent": "dimethylamino", "molecule": "C#CCS(=O)(=O)NCN(C)C", "product": "C#CCS(=O)(=O)N[CH]N(C)C + [H]", "bond_dissociation_enthalpy_kj_per_mol": 382.2}
{"substituent": "acetyl", "molecule": "C#CCS(=O)(=O)NCC(C)=O", "product": "C#CCS(=O)(=O)N[CH]C(C)=O + [H]", "bond_dissociation_enthalpy_kj_per_mol": 348.9}
{"substituent": "ethynyl", "molecule": "C#CCNS(=O)(=O)CC#C", "product": "C#C[CH]NS(=O)(=O)CC#C + [H]", "bond_dissociation_enthalpy_kj_per_mol": 354.4}
{"substituent": "acetamido", "molecule": "C#CCS(=O)(=O)NCNC(C)=O", "product": "C#CCS(=O)(=O)N[CH]NC(C)=O + [H]", "bond_dissociation_enthalpy_kj_per_mol": 395.8}
{"substituent": "H", "molecule": "C#CCS(=O)(=O)NC", "product": "C#CCS(=O)(=O)N[CH2] + [H]", "bond_dissociation_enthalpy_kj_per_mol": 407.4}
{"substituent": "aminomethyl", "molecule": "C#CCS(=O)(=O)NCCN", "product": "C#CCS(=O)(=O)N[CH]CN + [H]", "bond_dissociation_enthalpy_kj_per_mol": 392.5}
{"substituent": "cyclopropyl", "molecule": "C#CCS(=O)(=O)NCC1CC1", "product": "C#CCS(=O)(=O)N[CH]C1CC1 + [H]", "bond_dissociation_enthalpy_kj_per_mol": 392.9}
{"substituent": "vinyl", "molecule": "C#CCS(=O)(=O)NCC=C", "product": "C#CCS(=O)(=O)N[CH]C=C + [H]", "bond_dissociation_enthalpy_kj_per_mol": 338.1}
{"substituent": "chloro", "molecule": "C#CCS(=O)(=O)NCCl", "product": "C#CCS(=O)(=O)N[CH]Cl + [H]", "bond_dissociation_enthalpy_kj_per_mol": 408.9}